Conformers (calculated, gas phase, atoms numbered as in the SMILES, hydrogens last, ±0.4 kJ/mol):

C=C[C@@H](C#CC)S/C=C/NC(C)=O:

{"conformer": "1", "shape": "C1-C2-C3-C4 -8°; C2-C3-S7-C8 -66°; C3-S7-C8-C9 -86°; C8-C9-N10-C11 -171°; C9-N10-C11-C12 -178°", "delta_e_kj_per_mol": 0.00}
{"conformer": "2", "shape": "C1-C2-C3-C4 -8°; C2-C3-S7-C8 -69°; C3-S7-C8-C9 114°; C8-C9-N10-C11 180°; C9-N10-C11-C12 178°", "delta_e_kj_per_mol": 4.97}
{"conformer": "3", "shape": "C1-C2-C3-C4 -9°; C2-C3-S7-C8 -66°; C3-S7-C8-C9 -96°; C8-C9-N10-C11 -176°; C9-N10-C11-C12 -2°", "delta_e_kj_per_mol": 6.07}
{"conformer": "4", "shape": "C1-C2-C3-C4 131°; C2-C3-S7-C8 62°; C3-S7-C8-C9 116°; C8-C9-N10-C11 178°; C9-N10-C11-C12 -178°", "delta_e_kj_per_mol": 7.49}
{"conformer": "5", "shape": "C1-C2-C3-C4 -6°; C2-C3-S7-C8 174°; C3-S7-C8-C9 -121°; C8-C9-N10-C11 -178°; C9-N10-C11-C12 178°", "delta_e_kj_per_mol": 8.52}

C=C[C@@H](C#CC)S/C=C\NC(C)=O:

{"conformer": "1", "shape": "C1-C2-C3-C4 -8°; C2-C3-S7-C8 -61°; C3-S7-C8-C9 -93°; C8-C9-N10-C11 171°; C9-N10-C11-C12 10°", "delta_e_kj_per_mol": 0.00}
{"conformer": "2", "shape": "C1-C2-C3-C4 124°; C2-C3-S7-C8 -68°; C3-S7-C8-C9 104°; C8-C9-N10-C11 -179°; C9-N10-C11-C12 -180°", "delta_e_kj_per_mol": 2.61}
{"conformer": "3", "shape": "C1-C2-C3-C4 125°; C2-C3-S7-C8 -68°; C3-S7-C8-C9 104°; C8-C9-N10-C11 -179°; C9-N10-C11-C12 177°", "delta_e_kj_per_mol": 2.76}
{"conformer": "4", "shape": "C1-C2-C3-C4 -7°; C2-C3-S7-C8 171°; C3-S7-C8-C9 -121°; C8-C9-N10-C11 180°; C9-N10-C11-C12 -177°", "delta_e_kj_per_mol": 3.67}
{"conformer": "5", "shape": "C1-C2-C3-C4 127°; C2-C3-S7-C8 64°; C3-S7-C8-C9 -178°; C8-C9-N10-C11 -179°; C9-N10-C11-C12 179°", "delta_e_kj_per_mol": 11.03}